## Enthalpies of homolysis (computed, gas phase, 298.15 K, ±1.9 kJ/mol)

### C#Cc1cc(C(C)(C)C)cc(Cl)n1

bond: radicals formed | enthalpy of homolysis (kJ/mol)
- C-C: [C]#C + CC(C)(C)c1c[c]nc(Cl)c1 | 560.0
- C-C: C#Cc1c[c]cc(Cl)n1 + C[C](C)C (tert-butyl radical) | 419.7
- C-C: C#Cc1cc([C](C)C)cc(Cl)n1 + [CH3] (methyl radical) | 319.1
- C-Cl: C#Cc1cc(C(C)(C)C)c[c]n1 + [Cl] (chlorine atom) | 388.3
- C-H: [C]#Cc1cc(C(C)(C)C)cc(Cl)n1 + [H] (hydrogen atom) | 554.5
- C-H: C#Cc1[c]c(C(C)(C)C)cc(Cl)n1 + [H] (hydrogen atom) | 475.6
- C-H: C#Cc1cc(C([CH2])(C)C)cc(Cl)n1 + [H] (hydrogen atom) | 428.6
- C-H: C#Cc1cc(C(C)(C)C)[c]c(Cl)n1 + [H] (hydrogen atom) | 476.0

### C=COCCl

- C-O: [CH]=C (vinyl radical) + [O]CCl | 412.7
- C-O: C=C[O] + [CH2]Cl | 267.4
- C-Cl: [CH2]OC=C + [Cl] (chlorine atom) | 346.2
- C-H: [CH]=COCCl + [H] (hydrogen atom) | 473.0
- C-H: C=[C]OCCl + [H] (hydrogen atom) | 461.7
- C-H: C=CO[CH]Cl + [H] (hydrogen atom) | 409.5

### CC(N)(F)C#N

- C-C: [CH3] (methyl radical) + N#C[C](N)F | 357.3
- C-N: C[C](F)C#N + [NH2] (amino radical) | 359.4
- C-F: C[C](N)C#N + [F] (fluorine atom) | 422.7
- C-C: C[C](N)F + [C]#N | 472.8
- C-H: [CH2]C(N)(F)C#N + [H] (hydrogen atom) | 437.5
- N-H: CC([NH])(F)C#N + [H] (hydrogen atom) | 447.5

### O=Cn1cccn1

- C-N: [CH]=O (formyl radical) + C1=C[N]N=C1 | 413.7
- C-H: O=[C]n1cccn1 + [H] (hydrogen atom) | 413.6
- C-H: O=Cn1[c]ccn1 + [H] (hydrogen atom) | 509.4
- C-H: O=Cn1c[c]cn1 + [H] (hydrogen atom) | 504.6
- C-H: O=Cn1cc[c]n1 + [H] (hydrogen atom) | 490.5

### O=C(O)c1cccc(CC[N+](=O)[O-])c1

- C-O: O=[C]c1cccc(CC[N+](=O)[O-])c1 + [OH] (hydroxyl radical) | 459.6
- C-C: O=[C]O + O=[N+]([O-])CCc1c[c]ccc1 | 447.7
- C-C: O=C(O)c1c[c]ccc1 + [CH2]C[N+](=O)[O-] | 437.8
- C-C: [CH2]c1cccc(C(=O)O)c1 + [CH2][N+](=O)[O-] | 330.7
- O-H: [O]C(=O)c1cccc(CC[N+](=O)[O-])c1 + [H] (hydrogen atom) | 459.5
- C-H: O=C(O)c1[c]ccc(CC[N+](=O)[O-])c1 + [H] (hydrogen atom) | 477.9
- C-H: O=C(O)c1c[c]cc(CC[N+](=O)[O-])c1 + [H] (hydrogen atom) | 474.0
- C-H: O=C(O)c1cc[c]c(CC[N+](=O)[O-])c1 + [H] (hydrogen atom) | 473.1
- C-H: O=C(O)c1cccc([CH]C[N+](=O)[O-])c1 + [H] (hydrogen atom) | 376.2
- C-H: O=C(O)c1cccc(C[CH][N+](=O)[O-])c1 + [H] (hydrogen atom) | 406.8
- C-H: O=C(O)c1[c]c(CC[N+](=O)[O-])ccc1 + [H] (hydrogen atom) | 476.1
- C-N: [CH2]Cc1cccc(C(=O)O)c1 + O=[N+][O-] | 261.3

### CC(=C=O)OC(F)(F)F

- C-C: [CH3] (methyl radical) + O=C=[C]OC(F)(F)F | 378.4
- C-O: C[C]=C=O + [O]C(F)(F)F | 371.9
- C-O: CC([O])=C=O + F[C](F)F | 277.9
- C-F: CC(=C=O)O[C](F)F + [F] (fluorine atom) | 538.1
- C-H: [CH2]C(=C=O)OC(F)(F)F + [H] (hydrogen atom) | 378.4

### COc1noc(S)n1

- C-O: [CH3] (methyl radical) + [O]c1noc(S)n1 | 296.5
- C-O: C[O] (methoxy radical) + Sc1n[c]no1 | 466.6
- C-S: COc1n[c]on1 + [SH] (sulfanyl radical) | 395.3
- C-H: [CH2]Oc1noc(S)n1 + [H] (hydrogen atom) | 419.6
- S-H: COc1noc([S])n1 + [H] (hydrogen atom) | 358.6